# Geometry, calculated (gas phase, Å, at the energy minimum)

15
C6H8O
C -1.0153 0.6479 1.6883
C 1.4617 0.5277 -2.7074
C 0.1280 -0.6880 -0.7427
C -0.5711 -1.3870 0.2865
H 2.4886 0.1695 -2.7548
H -2.0113 1.0639 1.8322
H 0.5498 0.5106 2.8270
H 0.9900 0.3334 -3.6688
H 1.4829 1.6040 -2.5490
H -1.5992 -1.4337 2.1063
C -1.1006 -0.8096 1.3756
O -0.3328 0.8754 2.9179
H -0.5365 1.1825 0.8660
C 0.7335 -0.1395 -1.6341
H -0.6677 -2.4572 0.1568

Structure: CC#C/C=C\CO